**Calculated reaction energies (isolated molecules, 298.15 K, ±3 kJ/mol)**

reaction                                                  type                                heat of reaction (kJ/mol)
NC(=O)C1CCC(N)CC1O + ClCl -> NC(=O)C1CCC(N)(Cl)CC1O + Cl  chlorination of a saturated carbon  -152
NC(=O)C1CCC(N)CC1O + ClCl -> NC(=O)C1C(O)CC(N)CC1Cl + Cl  chlorination of a saturated carbon  -125
NC(=O)C1CCC(N)CC1O -> NC(=O)C1CCC(N)CC1=O + [H][H]        loss of hydrogen from the alcohol   78
NC(=O)C1CCC(N)CC1O + O -> N + NC1CCC(C(=O)O)C(O)C1        hydrolysis of the C(=O)-N bond      15